## Bond dissociation enthalpies, calculated (isolated molecules, 298.15 K, some bonds left out, from a machine-learned potential, ±0.5 kcal/mol)

### O=C(CCl)OCS

{"bond": "C-O", "radicals_formed": "O=[C]CCl + [O]CS", "bond_dissociation_enthalpy_kcal_per_mol": 97.6}
{"bond": "C-H", "radicals_formed": "O=C(CCl)O[CH]S + [H] (hydrogen atom)", "bond_dissociation_enthalpy_kcal_per_mol": 97.2}
{"bond": "C-H", "radicals_formed": "O=C([CH]Cl)OCS + [H] (hydrogen atom)", "bond_dissociation_enthalpy_kcal_per_mol": 91.4}
{"bond": "C-C", "radicals_formed": "O=[C]OCS + [CH2]Cl", "bond_dissociation_enthalpy_kcal_per_mol": 88.3}
{"bond": "S-H", "radicals_formed": "O=C(CCl)OC[S] + [H] (hydrogen atom)", "bond_dissociation_enthalpy_kcal_per_mol": 88.0}
{"bond": "C-O", "radicals_formed": "[O]C(=O)CCl + [CH2]S", "bond_dissociation_enthalpy_kcal_per_mol": 83.8}
{"bond": "C-Cl", "radicals_formed": "[CH2]C(=O)OCS + [Cl] (chlorine atom)", "bond_dissociation_enthalpy_kcal_per_mol": 76.0}
{"bond": "C-S", "radicals_formed": "[CH2]OC(=O)CCl + [SH] (sulfanyl radical)", "bond_dissociation_enthalpy_kcal_per_mol": 74.8}

### NCCNC(=O)OCS

{"bond": "N-H", "radicals_formed": "NCC[N]C(=O)OCS + [H] (hydrogen atom)", "bond_dissociation_enthalpy_kcal_per_mol": 109.0}
{"bond": "C-N", "radicals_formed": "[NH]CCN + O=[C]OCS", "bond_dissociation_enthalpy_kcal_per_mol": 103.5}
{"bond": "N-H", "radicals_formed": "[NH]CCNC(=O)OCS + [H] (hydrogen atom)", "bond_dissociation_enthalpy_kcal_per_mol": 100.0}
{"bond": "C-N", "radicals_formed": "[CH2]CN + [NH]C(=O)OCS", "bond_dissociation_enthalpy_kcal_per_mol": 99.2}
{"bond": "C-O", "radicals_formed": "NCCN[C]=O + [O]CS", "bond_dissociation_enthalpy_kcal_per_mol": 98.9}
{"bond": "C-H", "radicals_formed": "NCCNC(=O)O[CH]S + [H] (hydrogen atom)", "bond_dissociation_enthalpy_kcal_per_mol": 96.7}
{"bond": "C-H", "radicals_formed": "NC[CH]NC(=O)OCS + [H] (hydrogen atom)", "bond_dissociation_enthalpy_kcal_per_mol": 92.8}
{"bond": "C-H", "radicals_formed": "N[CH]CNC(=O)OCS + [H] (hydrogen atom)", "bond_dissociation_enthalpy_kcal_per_mol": 91.7}
{"bond": "S-H", "radicals_formed": "NCCNC(=O)OC[S] + [H] (hydrogen atom)", "bond_dissociation_enthalpy_kcal_per_mol": 87.9}
{"bond": "C-N", "radicals_formed": "[NH2] (amino radical) + [CH2]CNC(=O)OCS", "bond_dissociation_enthalpy_kcal_per_mol": 87.9}
{"bond": "C-O", "radicals_formed": "NCCNC([O])=O + [CH2]S", "bond_dissociation_enthalpy_kcal_per_mol": 83.1}
{"bond": "C-C", "radicals_formed": "[CH2]N + [CH2]NC(=O)OCS", "bond_dissociation_enthalpy_kcal_per_mol": 78.3}
{"bond": "C-S", "radicals_formed": "[CH2]OC(=O)NCCN + [SH] (sulfanyl radical)", "bond_dissociation_enthalpy_kcal_per_mol": 74.7}

### ON1CCN(Cl)CC1

{"bond": "C-H", "radicals_formed": "ON1[CH]CN(Cl)CC1 + [H] (hydrogen atom)", "bond_dissociation_enthalpy_kcal_per_mol": 97.0}
{"bond": "O-H", "radicals_formed": "[O]N1CCN(Cl)CC1 + [H] (hydrogen atom)", "bond_dissociation_enthalpy_kcal_per_mol": 75.9}
{"bond": "N-O", "radicals_formed": "[OH] (hydroxyl radical) + ClN1CC[N]CC1", "bond_dissociation_enthalpy_kcal_per_mol": 63.4}
{"bond": "Cl-N", "radicals_formed": "ON1CC[N]CC1 + [Cl] (chlorine atom)", "bond_dissociation_enthalpy_kcal_per_mol": 58.5}